# Calculated bond lengths and angles of C=C[C@H]1[C@H](CN)CC[C@H]2c3nncnc3[C@H]12 (isolated molecules, atoms numbered as in the SMILES, hydrogens last)

| bond | length (Å) |
| --- | --- |
| C1=C2 | 1.332 |
| C2-C3 | 1.496 |
| C3-C4 | 1.557 |
| C4-C5 | 1.528 |
| C5-N6 | 1.464 |
| C4-C7 | 1.545 |
| C7-C8 | 1.543 |
| C8-C9 | 1.506 |
| C9-C10 | 1.522 |
| C10:N11 | 1.303 |
| N11:N12 | 1.367 |
| N12:C13 | 1.323 |
| C13:N14 | 1.369 |
| N14:C15 | 1.303 |
| C15-C16 | 1.521 |
| C16-C3 | 1.513 |
| C16-C9 | 1.558 |
| C15:C10 | 1.410 |

| angle | value (degrees) |
| --- | --- |
| C1-C2-C3 | 124.5 |
| C2-C3-C4 | 111.6 |
| C2-C3-C16 | 113.6 |
| C4-C3-C16 | 103.4 |
| C3-C4-C5 | 111.1 |
| C3-C4-C7 | 114.9 |
| C5-C4-C7 | 110.0 |
| C4-C5-N6 | 111.3 |
| C4-C7-C8 | 116.4 |
| C7-C8-C9 | 103.9 |
| C8-C9-C10 | 135.6 |
| C8-C9-C16 | 110.5 |
| C10-C9-C16 | 86.4 |
| C9-C10-N11 | 143.0 |